Calculated geometry (isolated molecules, Å, at the energy minimum):

C[S@@](=O)c1ccnc(-c2ccccc2)n1, C11H10N2OS

Rotational constants (GHz): 1.312, 0.290, 0.245

25
C[S@@](=O)c1ccnc(-c2ccccc2)n1
C 2.3483 -0.4366 2.9118
S 1.3048 0.9868 3.2597
O 2.1883 2.0949 3.6862
C 0.8987 1.2999 1.5318
C 1.2999 2.4892 0.9532
C 0.9070 2.6530 -0.3696
N 0.1945 1.7435 -1.0291
C -0.1431 0.6310 -0.3621
C -0.9354 -0.3874 -1.0845
C -1.3695 -1.5408 -0.4276
C -2.1152 -2.4930 -1.1095
C -2.4325 -2.3037 -2.4508
C -2.0014 -1.1560 -3.1084
C -1.2568 -0.2003 -2.4305
N 0.1842 0.3724 0.9117
H 2.6960 -0.8095 3.8715
H 1.7500 -1.1851 2.3975
H 3.1862 -0.1052 2.3023
H 1.8768 3.2140 1.5069
H 1.1716 3.5456 -0.9220
H -1.1221 -1.6768 0.6144
H -2.4505 -3.3817 -0.5940
H -3.0146 -3.0450 -2.9798
H -2.2464 -1.0046 -4.1500
H -0.9188 0.6953 -2.9292

O=NOC[SiH3], CH5NO2Si

Rotational constants (GHz): 20.989, 1.566, 1.496

10
O=NOC[SiH3]
O 1.8292 2.6021 -1.0323
N 1.7448 1.6648 -0.3371
O 0.4930 1.0081 -0.5245
C 0.4254 -0.1394 0.3381
Si -1.2506 -0.9539 0.0645
H 1.2333 -0.8327 0.0975
H 0.5418 0.1706 1.3781
H -1.3774 -1.3692 -1.3424
H -2.3281 -0.0136 0.4141
H -1.3113 -2.1368 0.9440

C=CO[C@@H](/C=C/O)c1ccc(Cl)cc1, C11H11ClO2

Rotational constants (GHz): 0.904, 0.321, 0.263

25
C=CO[C@@H](/C=C/O)c1ccc(Cl)cc1
C 0.5247 2.6752 -1.0953
C -0.0081 2.7352 0.1255
O -0.0752 1.7561 1.0634
C 0.5585 0.5163 0.7466
C 0.6827 -0.2499 2.0216
C 1.8707 -0.5490 2.5439
O 2.0965 -1.2577 3.6784
C -0.2295 -0.2657 -0.2836
C 0.4300 -1.1483 -1.1340
C -0.2749 -1.9117 -2.0560
C -1.6560 -1.7842 -2.1187
Cl -2.5460 -2.7265 -3.2674
C -2.3340 -0.9108 -1.2797
C -1.6142 -0.1538 -0.3629
H 0.9563 1.7826 -1.5185
H 0.5039 3.5664 -1.7014
H -0.4612 3.6398 0.5046
H 1.5584 0.7236 0.3516
H -0.2370 -0.5689 2.4993
H 2.7986 -0.2409 2.0827
H 1.2526 -1.5074 4.0641
H 1.5073 -1.2434 -1.0786
H 0.2343 -2.5931 -2.7211
H -3.4081 -0.8242 -1.3498
H -2.1305 0.5405 0.2852

CC(=O)[C@H]1CC[C@H](CO)CC1, C9H16O2

Rotational constants (GHz): 2.752, 0.516, 0.475

27
CC(=O)[C@H]1CC[C@H](CO)CC1
C -2.6356 0.4706 -2.6338
C -1.9865 1.1230 -1.4394
O -2.1445 2.2994 -1.1935
C -1.1106 0.2382 -0.5742
C 0.2977 0.1842 -1.1856
C 1.2284 -0.6800 -0.3435
C 1.2948 -0.1884 1.0980
C 2.2066 -1.0572 1.9476
O 3.5407 -1.1144 1.4652
C -0.1051 -0.1299 1.7021
C -1.0432 0.7327 0.8655
H -3.4341 -0.1849 -2.2825
H -1.9227 -0.1530 -3.1723
H -3.0519 1.2257 -3.2928
H -1.5240 -0.7768 -0.5953
H 0.2569 -0.1942 -2.2088
H 0.6875 1.2051 -1.2360
H 2.2276 -0.6987 -0.7779
H 0.8635 -1.7132 -0.3430
H 1.7049 0.8307 1.0947
H 1.8475 -2.0871 1.9366
H 2.1862 -0.7108 2.9859
H 3.9183 -0.2359 1.5334
H -0.5039 -1.1484 1.7654
H -0.0582 0.2534 2.7236
H -0.6969 1.7677 0.8592
H -2.0432 0.7421 1.3014

O=[N+]([O-])c1nnc(O)c2cc(Cl)c3c[nH]cc3c12, C10H5ClN4O3

Rotational constants (GHz): 0.545, 0.353, 0.221

23
O=[N+]([O-])c1nnc(O)c2cc(Cl)c3c[nH]cc3c12
O 1.8254 1.9064 -2.5544
N 0.9480 2.1535 -1.7467
O 0.9118 3.1176 -0.9951
C -0.1557 1.1878 -1.6280
N -1.0215 1.2597 -2.5930
N -2.0758 0.4224 -2.5664
C -2.1790 -0.4383 -1.5823
O -3.2409 -1.2582 -1.5991
C -1.2613 -0.5723 -0.5098
C -1.4370 -1.5539 0.5199
C -0.5199 -1.6468 1.5156
Cl -0.6899 -2.8169 2.7685
C 0.6080 -0.7786 1.5495
C 1.6640 -0.6690 2.4309
N 2.4517 0.3432 1.9693
C 1.9550 0.8982 0.8308
C 0.7876 0.2161 0.5274
C -0.1760 0.3088 -0.5265
H -3.7483 -1.0268 -2.3873
H -2.2942 -2.2074 0.4853
H 1.9007 -1.2179 3.3230
H 3.2950 0.6520 2.4182
H 2.4522 1.7205 0.3504

C=Cc1ccc2c(c1SC)NCCC2, C12H15NS

Rotational constants (GHz): 0.960, 0.503, 0.354

29
C=Cc1ccc2c(c1SC)NCCC2
C -2.9191 -2.6537 1.5645
C -2.0145 -1.7135 1.8558
C -0.9190 -1.3139 0.9579
C -0.3530 -2.2442 0.0832
C 0.6628 -1.8624 -0.7790
C 1.1551 -0.5637 -0.8072
C 0.5965 0.3887 0.0621
C -0.4296 0.0019 0.9526
S -1.1152 1.2288 2.0328
C -2.4213 1.8633 0.9526
N 0.9988 1.7101 0.0025
C 2.2527 2.0409 -0.6442
C 2.3238 1.3220 -1.9793
C 2.2738 -0.1822 -1.7461
H -2.9168 -3.1721 0.6152
H -3.6933 -2.9134 2.2712
H -2.0859 -1.1847 2.7969
H -0.6954 -3.2686 0.1002
H 1.0979 -2.5951 -1.4478
H -1.9906 2.2490 0.0319
H -3.1353 1.0732 0.7339
H -2.9195 2.6677 1.4893
H 0.7529 2.2403 0.8246
H 3.1167 1.7534 -0.0310
H 2.2862 3.1205 -0.7820
H 1.4756 1.6353 -2.5902
H 3.2373 1.5977 -2.5053
H 3.2278 -0.5111 -1.3244
H 2.1507 -0.7141 -2.6904